# Computed bonds broken and formed (isolated molecules, 298.15 K, bond dissociation enthalpies in kJ/mol, machine-learned potential, ±2 kJ/mol)

COC(C)(OC)C(F)(F)F + O → OC(F)(F)F + COC(C)OC
Broken: C-C in COC(C)(OC)C(F)(F)F 388.0, O-H in O 496.4
Formed: C-O in OC(F)(F)F 479.6, C-H in COC(C)OC 401.8
ΔH = 884.4 - 881.4 = 3.0 kJ/mol